# Calculated tautomeric equilibria (isolated molecules, 298.15 K, ±2 kJ/mol)

tautomer A: tautomer B; ΔH (A to B) (kJ/mol); ΔG (A to B) (kJ/mol)
C=C(O)C1C=CC(=C(C)C)S1: CC(=O)c1ccc(C(C)C)s1; -115; -114
C=C(O)c1ccc(C(C)C)s1: CC(=O)c1ccc(C(C)C)s1; -56; -58
CC(C)=c1ccc(=C(C)O)s1: CC(=O)c1ccc(C(C)C)s1; -81; -77
CC(=O)C1C=CC(=C(C)C)S1: CC(=O)c1ccc(C(C)C)s1; -71; -67
CC(=O)c1ccc(C(=N)O)s1: CC(=O)c1ccc(C(N)=O)s1; -48; -52
C=C(O)c1ccc(C(=N)O)s1: CC(=O)c1ccc(C(N)=O)s1; -101; -106
C=C(O)c1ccc(C(N)=O)s1: CC(=O)c1ccc(C(N)=O)s1; -53; -58
C=C(O)c1ccc(C=O)s1: CC(=O)c1ccc(C=O)s1; -48; -51